# Bond strengths (computed, isolated molecules, 298.15 K, from a machine-learned potential, ±2 kJ/mol)

## O=C(O)c1cncc([N+](=O)[O-])c1

bond: radicals formed; bond dissociation enthalpy (kJ/mol)
C-N: O=C(O)c1c[c]cnc1 + O=[N+][O-]; 296
C-C: O=[C]O + O=[N+]([O-])c1c[c]cnc1; 442
C-H: O=C(O)c1[c]ncc([N+](=O)[O-])c1 + [H]; 458
C-H: O=C(O)c1cn[c]c([N+](=O)[O-])c1 + [H]; 459
C-O: O=[C]c1cncc([N+](=O)[O-])c1 + [OH]; 462
O-H: [O]C(=O)c1cncc([N+](=O)[O-])c1 + [H]; 466
C-H: O=C(O)c1[c]c([N+](=O)[O-])cnc1 + [H]; 488

## O=Cc1cncc(-c2ccccc2)c1

C-H: O=[C]c1cncc(-c2ccccc2)c1 + [H]; 379
C-C: [CH]=O + [c]1cncc(-c2ccccc2)c1; 410
C-H: O=Cc1cn[c]c(-c2ccccc2)c1 + [H]; 448
C-H: O=Cc1[c]ncc(-c2ccccc2)c1 + [H]; 457
C-H: O=Cc1cncc(-c2[c]cccc2)c1 + [H]; 471
C-H: O=Cc1[c]c(-c2ccccc2)cnc1 + [H]; 471
C-H: O=Cc1cncc(-c2c[c]ccc2)c1 + [H]; 472
C-H: O=Cc1cncc(-c2cc[c]cc2)c1 + [H]; 474
C-C: O=Cc1c[c]cnc1 + [c]1ccccc1; 494

## O=Cc1cncc(Br)c1

C-Br: O=Cc1c[c]cnc1 + [Br]; 340
C-H: O=[C]c1cncc(Br)c1 + [H]; 382
C-C: [CH]=O + Brc1c[c]cnc1; 409
C-H: O=Cc1[c]ncc(Br)c1 + [H]; 453
C-H: O=Cc1cn[c]c(Br)c1 + [H]; 455
C-H: O=Cc1[c]c(Br)cnc1 + [H]; 480

## O=Cc1cncc(C(=O)O)c1

C-H: O=[C]c1cncc(C(=O)O)c1 + [H]; 381
C-C: [CH]=O + O=C(O)c1c[c]cnc1; 410
C-C: O=Cc1c[c]cnc1 + O=[C]O; 442
C-H: O=Cc1[c]ncc(C(=O)O)c1 + [H]; 451
C-H: O=Cc1cn[c]c(C(=O)O)c1 + [H]; 455
C-O: O=[C]c1cncc(C=O)c1 + [OH]; 460
O-H: [O]C(=O)c1cncc(C=O)c1 + [H]; 464
C-H: O=Cc1[c]c(C(=O)O)cnc1 + [H]; 478

## O=Cc1cncc(C(F)(F)F)c1

C-H: O=[C]c1cncc(C(F)(F)F)c1 + [H]; 383
C-C: [CH]=O + FC(F)(F)c1c[c]cnc1; 411
C-H: O=Cc1[c]ncc(C(F)(F)F)c1 + [H]; 452
C-H: O=Cc1cn[c]c(C(F)(F)F)c1 + [H]; 454
C-C: O=Cc1c[c]cnc1 + F[C](F)F; 455
C-H: O=Cc1[c]c(C(F)(F)F)cnc1 + [H]; 480
C-F: O=Cc1cncc([C](F)F)c1 + [F]; 496

## O=Cc1cncc(F)c1

C-H: O=[C]c1cncc(F)c1 + [H]; 379
C-C: [CH]=O + Fc1c[c]cnc1; 406
C-H: O=Cc1cn[c]c(F)c1 + [H]; 454
C-H: O=Cc1[c]ncc(F)c1 + [H]; 461
C-H: O=Cc1[c]c(F)cnc1 + [H]; 483
C-F: O=Cc1c[c]cnc1 + [F]; 520

## O=Cc1cncc(O)c1

O-H: [O]c1cncc(C=O)c1 + [H]; 378
C-H: O=[C]c1cncc(O)c1 + [H]; 383
C-C: [CH]=O + Oc1c[c]cnc1; 412
C-H: O=Cc1cn[c]c(O)c1 + [H]; 446
C-H: O=Cc1[c]ncc(O)c1 + [H]; 454
C-O: O=Cc1c[c]cnc1 + [OH]; 467
C-H: O=Cc1[c]c(O)cnc1 + [H]; 480

## O=Cc1cncc([N+](=O)[O-])c1

C-N: O=Cc1c[c]cnc1 + O=[N+][O-]; 294
C-H: O=[C]c1cncc([N+](=O)[O-])c1 + [H]; 383
C-C: [CH]=O + O=[N+]([O-])c1c[c]cnc1; 408
C-H: O=Cc1[c]ncc([N+](=O)[O-])c1 + [H]; 454
C-H: O=Cc1cn[c]c([N+](=O)[O-])c1 + [H]; 459
C-H: O=Cc1[c]c([N+](=O)[O-])cnc1 + [H]; 493